## Isomers (calculated, isolated molecules, 298.15 K)

### C12H15BO4 (±0.3 kcal/mol)

isomer,relative enthalpy (kcal/mol)
C=C[C@H](OC/C=C\Oc1ccccc1)B(O)O,0.3
C=C[C@H](OC/C=C/Oc1ccccc1)B(O)O,0.0

### C17H25N3O3S (±0.3 kcal/mol)

isomer,relative enthalpy (kcal/mol)
COC(=O)[C@H]1CCCCN[C@]2(Cc3ncccc3OC)SCN[C@H]12,2.8
COC(=O)[C@H]1CCCCN[C@@]2(Cc3ncccc3OC)SCN[C@@H]12,2.4
COC(=O)[C@H]1CCCCN[C@]2(Cc3ncccc3OC)SCN[C@@H]12,0.8
COC(=O)[C@H]1CCCCN[C@@]2(Cc3ncccc3OC)SCN[C@H]12,0.0

### C11H13F3N2O2S (±0.8 kcal/mol)

isomer,relative enthalpy (kcal/mol)
O=C(Cc1ncsc1OC(F)(F)F)[C@H]1CCCNC1,30.6
CS[C@]1(NC(C)=O)Oc2c[nH]cc2[C@@]1(C)C(F)(F)F,25.6
O=C(N[C@H]1CCSC[C@@H]1OC(F)(F)F)c1ccc[nH]1,0.0